**Bonds broken and formed (computed, gas phase, 298.15 K, bond dissociation enthalpies in kJ/mol, machine-learned potential, ±1.8 kJ/mol)**

N#CCC(O)O + N -> N#CCN + OCO: ΔH 63.8 kJ/mol
  broken: C-C in N#CCC(O)O 352.1, N-H in N 448.6
  formed: C-N in N#CCN 325.7, C-H in OCO 411.2